Bond lengths and angles, calculated (isolated molecules, atoms numbered as in the SMILES, hydrogens last)

**CC(=O)O/C=N/C(=O)CF**

bond	length (Å)
C1-C2	1.492
C2=O3	1.194
C2-O4	1.384
O4-C5	1.356
C5=N6	1.259
N6-C7	1.399
C7=O8	1.207
C7-C9	1.513
C9-F10	1.375

angle	value (degrees)
C1-C2-O3	127.4
C1-C2-O4	109.5
O3-C2-O4	123.2
C2-O4-C5	117.0
O4-C5-N6	118.0
C5-N6-C7	117.1
N6-C7-O8	124.1
N6-C7-C9	114.7
O8-C7-C9	120.9
C7-C9-F10	111.7

**COc1nccnc1N(C)CC(=O)Nc1cccnn1**

bond	length (Å)
C1-O2	1.431
O2-C3	1.345
C3:N4	1.304
N4:C5	1.352
C5:C6	1.370
C6:N7	1.350
N7:C8	1.315
C8-N9	1.392
N9-C10	1.456
N9-C11	1.456
C11-C12	1.523
C12=O13	1.217
C12-N14	1.360
N14-C15	1.390
C15:C16	1.401
C16:C17	1.375
C17:C18	1.394
C18:N19	1.328
N19:N20	1.328
C8:C3	1.430
N20:C15	1.333

angle	value (degrees)
C1-O2-C3	115.9
O2-C3-N4	120.8
O2-C3-C8	116.7
N4-C3-C8	122.5
C3-N4-C5	116.8
N4-C5-C6	121.4
C5-C6-N7	121.8
C6-N7-C8	117.5
N7-C8-N9	119.7
N7-C8-C3	119.9
N9-C8-C3	120.2
C8-N9-C10	115.8
C8-N9-C11	117.7
C10-N9-C11	112.6

**CO/C(CCF)=N\CS(C)(=O)=O**

bond	length (Å)
C1-O2	1.426
O2-C3	1.346
C3-C4	1.497
C4-C5	1.511
C5-F6	1.390
C3=N7	1.274
N7-C8	1.441
C8-S9	1.793
S9-C10	1.765
S9=O11	1.435
S9=O12	1.434

angle	value (degrees)
C1-O2-C3	119.0
O2-C3-C4	118.6
O2-C3-N7	121.3
C4-C3-N7	120.0
C3-C4-C5	112.1
C4-C5-F6	108.0
C3-N7-C8	116.9
N7-C8-S9	109.9
C8-S9-C10	103.1
C8-S9-O11	108.6
C8-S9-O12	107.1
C10-S9-O11	107.8
C10-S9-O12	108.7
O11-S9-O12	120.2